Conformers (computed, isolated molecules, atoms numbered as in the SMILES, hydrogens last, machine-learned potential, ±0.4 kJ/mol)

C[C@@H](CS(C)(=O)=O)[N+](=O)[O-]:

conformer,shape,ΔE (kJ/mol)
1,C1-C2-C3-S4 -165°; C2-C3-S4-C5 -71°; C1-C2-N8-O9 -78°,0.0
2,C1-C2-C3-S4 -76°; C2-C3-S4-C5 -170°; C1-C2-N8-O9 77°,3.4
3,C1-C2-C3-S4 -160°; C2-C3-S4-C5 -168°; C1-C2-N8-O9 -85°,7.1
4,C1-C2-C3-S4 -86°; C2-C3-S4-C5 -76°; C1-C2-N8-O9 -57°,7.5
5,C1-C2-C3-S4 60°; C2-C3-S4-C5 69°; C1-C2-N8-O9 173°,8.5

CC(=O)Oc1cccc(NCS)c1:

conformer,shape,ΔE (kJ/mol)
1,C1-C2-O4-C5 179°; C2-O4-C5-C6 123°; C8-C9-N10-C11 -157°; C9-N10-C11-S12 64°; N10-C11-S12-H23 -67°,0.0
2,C1-C2-O4-C5 -179°; C2-O4-C5-C6 -105°; C8-C9-N10-C11 23°; C9-N10-C11-S12 69°; N10-C11-S12-H23 -61°,5.5
3,C1-C2-O4-C5 -179°; C2-O4-C5-C6 62°; C8-C9-N10-C11 25°; C9-N10-C11-S12 68°; N10-C11-S12-H23 -63°,5.5
4,C1-C2-O4-C5 -178°; C2-O4-C5-C6 127°; C8-C9-N10-C11 166°; C9-N10-C11-S12 -173°; N10-C11-S12-H23 -66°,11.3
5,C1-C2-O4-C5 180°; C2-O4-C5-C6 -117°; C8-C9-N10-C11 18°; C9-N10-C11-S12 171°; N10-C11-S12-H23 66°,11.8

CP(C)C(=O)[C@@]1(OC(F)(F)F)CCCC[C@@H]1P(C)C:

conformer,shape,ΔE (kJ/mol)
1,C1-P2-C4-O5 -40°; P2-C4-C6-O7 12°; C4-C6-O7-C8 77°; C6-O7-C8-F9 -37°; C15-C16-P17-C18 -35°; C4 on C6 equatorial; O7 on C6 axial; P17 on C16 equatorial,0.0
2,C1-P2-C4-O5 50°; P2-C4-C6-O7 41°; C4-C6-O7-C8 74°; C6-O7-C8-F9 80°; C15-C16-P17-C18 -28°; C4 on C6 equatorial; O7 on C6 axial; P17 on C16 equatorial,9.7
3,C1-P2-C4-O5 39°; P2-C4-C6-O7 48°; C4-C6-O7-C8 70°; C6-O7-C8-F9 -164°; C15-C16-P17-C18 -105°; C4 on C6 axial; O7 on C6 equatorial; P17 on C16 axial,16.0
4,C1-P2-C4-O5 72°; P2-C4-C6-O7 -63°; C4-C6-O7-C8 -45°; C6-O7-C8-F9 -44°; C15-C16-P17-C18 149°; C4 on C6 axial; O7 on C6 equatorial; P17 on C16 axial,18.7

O=C(NCF)NCBr:

conformer,shape,ΔE (kJ/mol)
1,O1-C2-N3-C4 173°; C2-N3-C4-F5 73°; O1-C2-N6-C7 6°; C2-N6-C7-Br8 83°,0.0
2,O1-C2-N3-C4 -12°; C2-N3-C4-F5 -87°; O1-C2-N6-C7 13°; C2-N6-C7-Br8 86°,0.4
3,O1-C2-N3-C4 -8°; C2-N3-C4-F5 -100°; O1-C2-N6-C7 173°; C2-N6-C7-Br8 76°,2.4
4,O1-C2-N3-C4 166°; C2-N3-C4-F5 77°; O1-C2-N6-C7 -16°; C2-N6-C7-Br8 -93°,2.5

O=C(O)CC(=O)OP(=O)(O)O:

conformer,shape,ΔE (kJ/mol)
1,O1-C2-O3-H12 0°; O1-C2-C4-C5 1°; C2-C4-C5-O6 107°; C4-C5-O7-P8 146°; C5-O7-P8-O9 180°; hydrogen bond O10-H···O6 2.08 Å; hydrogen bond O11-H···O1 1.98 Å,0.0
2,O1-C2-O3-H12 2°; O1-C2-C4-C5 11°; C2-C4-C5-O6 111°; C4-C5-O7-P8 8°; C5-O7-P8-O9 -33°; hydrogen bond O11-H···O1 1.91 Å,2.9
3,O1-C2-O3-H12 1°; O1-C2-C4-C5 6°; C2-C4-C5-O6 -101°; C4-C5-O7-P8 173°; C5-O7-P8-O9 -80°; hydrogen bond O10-H···O6 2.04 Å,6.7
4,O1-C2-O3-H12 0°; O1-C2-C4-C5 -8°; C2-C4-C5-O6 99°; C4-C5-O7-P8 -178°; C5-O7-P8-O9 -168°; hydrogen bond O11-H···O6 1.95 Å,7.8
5,O1-C2-O3-H12 -2°; O1-C2-C4-C5 131°; C2-C4-C5-O6 126°; C4-C5-O7-P8 168°; C5-O7-P8-O9 -79°; hydrogen bond O10-H···O6 2.02 Å,8.6

FC(F)(F)C[C@@H](Cl)c1ccc(C(F)(F)F)cc1:

conformer,shape,ΔE (kJ/mol)
1,F1-C2-C5-C6 -170°; C2-C5-C6-Cl7 172°; C5-C6-C8-C9 114°; C10-C11-C12-F13 94°,0.0
2,F1-C2-C5-C6 -70°; C2-C5-C6-Cl7 72°; C5-C6-C8-C9 108°; C10-C11-C12-F13 -19°,3.5
3,F1-C2-C5-C6 50°; C2-C5-C6-Cl7 -77°; C5-C6-C8-C9 86°; C10-C11-C12-F13 36°,11.2
4,F1-C2-C5-C6 85°; C2-C5-C6-Cl7 -51°; C5-C6-C8-C9 4°; C10-C11-C12-F13 -154°,20.9